# Conformers of C[S@@](=O)CC(O)(O)c1ccc(Cl)cc1, calculated (gas phase, atoms numbered as in the SMILES, hydrogens last, ±0.1 kcal/mol)

{"conformer": "1", "shape": "C1-S2-C4-C5 -164°; S2-C4-C5-O6 -55°; C4-C5-O6-H20 169°; C4-C5-O7-H21 -44°; C4-C5-C8-C9 -98°; hydrogen bond O7-H···O3 1.83 Å", "delta_e_kcal_per_mol": 0.00}
{"conformer": "2", "shape": "C1-S2-C4-C5 -78°; S2-C4-C5-O6 66°; C4-C5-O6-H20 -174°; C4-C5-O7-H21 46°; C4-C5-C8-C9 99°; hydrogen bond O7-H···O3 1.78 Å", "delta_e_kcal_per_mol": 0.31}
{"conformer": "3", "shape": "C1-S2-C4-C5 -164°; S2-C4-C5-O6 -177°; C4-C5-O6-H20 -166°; C4-C5-O7-H21 -39°; C4-C5-C8-C9 102°; hydrogen bond O7-H···O3 1.84 Å", "delta_e_kcal_per_mol": 2.37}
{"conformer": "4", "shape": "C1-S2-C4-C5 -82°; S2-C4-C5-O6 -173°; C4-C5-O6-H20 170°; C4-C5-O7-H21 46°; C4-C5-C8-C9 -113°; hydrogen bond O7-H···O3 1.80 Å", "delta_e_kcal_per_mol": 3.24}